Electron affinities of radicals (computed, isolated molecules, 298.15 K, from a machine-learned potential, ±2 kJ/mol)

radical                 anion                    electron affinity (kJ/mol)
COCNS(=O)(=O)[CH]N      COCNS(=O)(=O)[CH-]N      152.2
CO[CH]S(=O)(=O)NCN      CO[CH-]S(=O)(=O)NCN      172.3
CO[CH]S(=O)(=O)NCS      CO[CH-]S(=O)(=O)NCS      192.6
CO[CH]S(=O)(=O)NCO      CO[CH-]S(=O)(=O)NCO      194.1
CS(=O)(=O)N[CH]C(N)=O   CS(=O)(=O)N[CH-]C(N)=O   195.6
[CH2]S(=O)(=O)NC        [CH2-]S(=O)(=O)NC        208.0
[CH2]S(=O)(=O)NCCN      [CH2-]S(=O)(=O)NCCN      211.5
CS(=O)(=O)N[CH]C=O      CS(=O)(=O)N[CH-]C=O      223.9
[CH2]S(=O)(=O)NCC=O     [CH2-]S(=O)(=O)NCC=O     234.6
[CH2]S(=O)(=O)NCC(N)=O  [CH2-]S(=O)(=O)NCC(N)=O  254.1
C[N]S(C)(=O)=O          C[N-]S(C)(=O)=O          270.4
COCS(=O)(=O)NC[S]       COCS(=O)(=O)NC[S-]       271.4
CS(=O)(=O)[N]CCN        CS(=O)(=O)[N-]CCN        294.5
COCS(=O)(=O)[N]CN       COCS(=O)(=O)[N-]CN       312.0
CS(=O)(=O)[N]CC=O       CS(=O)(=O)[N-]CC=O       322.2
COC[N]S(=O)(=O)CN       COC[N-]S(=O)(=O)CN       325.9
CS(=O)(=O)[N]CC(N)=O    CS(=O)(=O)[N-]CC(N)=O    327.0
COCS(=O)(=O)[N]CS       COCS(=O)(=O)[N-]CS       327.4
COCS(=O)(=O)[N]CO       COCS(=O)(=O)[N-]CO       333.7
CS(=O)(=O)NCC([NH])=O   CS(=O)(=O)NCC([NH-])=O   345.0